# Geometry (calculated, isolated molecules, Å, at the energy minimum)

## CN(C)/C=C/C=C\C=C\CCO, C10H17NO

29
CN(C)/C=C/C=C\C=C\CCO
H -2.54 3.14 3.40
H -0.76 4.51 0.62
H -2.36 1.14 2.41
H 0.29 -3.67 -1.39
C 0.08 -1.64 -0.91
H 3.68 -2.81 -3.10
H -0.81 3.56 3.39
H -0.43 0.93 0.03
C 0.58 -2.65 -1.64
H 0.38 3.17 0.89
H 1.63 -1.43 -3.03
H 0.38 -0.63 -1.17
C -1.70 1.50 1.62
C -0.85 -1.81 0.19
H -2.06 -1.09 1.73
H -0.86 3.05 -0.38
H -1.14 -2.83 0.42
H 2.76 -2.10 -0.56
C -0.66 3.42 0.63
N -1.61 2.87 1.55
H 1.29 -3.06 -3.61
C -1.74 3.58 2.80
H 2.94 -3.99 -2.01
C -1.37 -0.82 0.94
H -1.99 4.62 2.60
C 1.58 -2.48 -2.74
O 3.45 -2.15 -1.22
C 2.97 -2.93 -2.29
C -1.11 0.60 0.81

Rotational constants (GHz): 1.819, 0.279, 0.257

## CN(C)/C=C/C=C\C=C\Cc1ccccc1, C15H19N

35
CN(C)/C=C/C=C\C=C\Cc1ccccc1
C 1.20 1.26 2.13
C 1.26 -1.08 2.80
C -2.15 1.08 -2.26
C 0.03 0.86 -3.23
H 1.17 3.29 1.61
N 1.15 -2.45 2.65
C -2.43 -0.25 -2.58
C 0.46 -2.92 1.47
H 0.51 -4.01 1.45
H -0.20 -3.12 4.15
H 0.48 -0.42 0.95
H 0.51 -1.06 -4.04
H 1.66 1.50 3.08
C 0.92 2.29 1.29
C 0.86 -3.19 3.86
H 1.11 -4.24 3.70
H 1.47 -2.81 4.67
C -0.92 1.65 -2.58
H -0.59 -2.62 1.45
H 0.05 1.15 -0.35
H -1.68 -2.05 -3.46
H -3.39 -0.67 -2.32
H 0.06 3.52 -2.93
H 0.28 4.19 -0.50
C -0.61 3.07 -2.18
H 0.99 1.30 -3.47
C 0.94 -0.14 1.88
C 0.31 2.15 -0.01
H 1.69 -0.78 3.74
C 0.03 3.18 -0.82
H -1.52 3.66 -2.20
H -2.90 1.68 -1.76
C -1.47 -1.02 -3.21
C -0.24 -0.46 -3.54
H 0.95 -2.54 0.58

Rotational constants (GHz): 0.682, 0.268, 0.208

## CN(C)/C=C/C=C/C=C/N, C8H14N2

24
CN(C)/C=C/C=C/C=C/N
H 3.16 -1.06 0.05
C -3.09 -0.77 0.16
H 2.97 2.78 -1.49
C -1.66 -0.82 0.33
H -5.69 -1.02 -0.06
H -3.55 -2.40 1.41
N 2.85 0.87 -0.67
N -5.33 -1.57 0.70
H -1.27 -1.59 0.99
C -0.80 0.03 -0.26
H 4.51 2.08 -0.97
H 3.24 0.19 1.30
H 1.04 1.64 -1.33
H 3.38 2.72 0.24
C 0.64 -0.01 -0.08
H -3.50 -0.00 -0.49
H 1.04 -0.77 0.58
C 3.46 2.18 -0.72
H -1.19 0.80 -0.91
H 4.56 0.02 0.13
C 3.48 -0.04 0.26
H -5.78 -2.47 0.75
C -3.93 -1.63 0.76
C 1.46 0.86 -0.70

Rotational constants (GHz): 6.540, 0.333, 0.320

## CN(C)/C=C/C=C/C=C\N, C8H14N2

24
CN(C)/C=C/C=C/C=C\N
H 2.55 -3.50 -3.85
H -2.03 1.10 0.69
H -0.83 -1.25 -3.41
N -0.95 1.31 2.45
C 0.95 -2.26 -3.74
H 1.12 1.75 2.56
C -0.17 0.16 0.44
H 0.65 -2.54 -4.74
C -1.08 0.87 1.15
H -1.71 2.69 3.82
H 1.39 -1.26 -1.22
C 0.12 -1.52 -2.98
H 0.80 -0.07 0.86
N 2.24 -2.66 -3.40
C 0.41 -1.05 -1.64
H 0.28 1.48 4.10
C -0.45 -0.33 -0.89
H -2.60 2.57 2.30
C 0.34 1.16 3.07
C -1.61 2.57 2.74
H 2.43 -2.69 -2.41
H 0.64 0.12 3.05
H -1.05 3.43 2.35
H -1.43 -0.10 -1.31

Rotational constants (GHz): 4.839, 0.370, 0.347